Acidities, calculated (gas phase, 298.15 K, machine-learned potential, ±2 kJ/mol)

**COc1coc(F)c1N**

ion formed         atom  deprotonation enthalpy (kJ/mol)
COc1coc(F)c1[NH-]  N     1544.7

**NC(=O)C1CC(C(F)(F)F)CO1**

ion formed                   atom  deprotonation enthalpy (kJ/mol)
[NH-]C(=O)C1CC(C(F)(F)F)CO1  N     1472.5
NC(=O)[C-]1CC(C(F)(F)F)CO1   C     1549.6

**CC(=O)NCC1CCC1**

ion formed           atom  deprotonation enthalpy (kJ/mol)
CC(=O)[N-]CC1CCC1    N     1501.8
[CH2-]C(=O)NCC1CCC1  C     1574.7

**C=C(COC=CCC)S(C)(=O)=O**

ion formed                   atom  deprotonation enthalpy (kJ/mol)
C=C(COC=CCC)S([CH2-])(=O)=O  C     1513.1

**C#CCCC(C#N)SC**

ion formed        atom  deprotonation enthalpy (kJ/mol)
C#CCC[C-](C#N)SC  C     1486.4
[C-]#CCCC(C#N)SC  C     1538.1